**Computed geometry (isolated molecules, Å, at the energy minimum)**

9
C3H2N4
C -1.1049 -1.0187 0.1800
C 1.4206 1.3213 -0.2412
N -0.7633 0.7840 -0.9907
N 0.3376 0.5207 -0.2093
N -1.6143 -0.1442 -0.7457
H 0.8877 -0.9828 1.2090
C 0.1428 -0.6075 0.5335
H -1.6672 -1.8681 0.5183
N 2.3610 1.9953 -0.2539
SMILES: N#Cn1ccnn1

30
C11H7F3N6O3
C -2.6868 1.0276 -1.4245
H -1.3902 -1.1829 -0.3899
F -2.4054 -2.6774 -2.0496
F -0.3501 -3.1765 -1.7056
H 3.3233 -0.7418 0.0566
N -0.8858 3.0603 -0.9144
O -0.8598 -1.1183 -2.3958
H -3.3472 0.1945 -1.6194
C 0.3640 -0.0074 2.9035
H -0.1199 0.1607 3.8496
O 1.5997 -0.8051 -1.3206
H 4.8370 -0.8996 2.1042
C 2.6252 0.0292 3.8355
N 3.3465 -0.4415 1.0272
C -2.1587 3.3186 -1.1911
O 4.0888 -1.4058 1.7745
C 0.8465 -0.3719 0.8487
C -1.3399 0.8138 -1.1255
F -1.0464 -2.8126 -3.7158
H -2.4181 4.3677 -1.1966
N -0.4759 1.7921 -0.8870
H -4.1345 2.5997 -1.6779
N 1.7525 -0.1282 2.8238
C -1.1520 -2.4263 -2.4626
N 3.3533 0.1878 4.7216
C 0.6643 -0.5920 -0.5777
C -3.1112 2.3336 -1.4590
C 2.0538 -0.3698 1.4958
N -0.1900 -0.1430 1.7447
C -0.7828 -0.5853 -1.0726
SMILES: N#Cn1cnc(C(=O)[C@H](OC(F)(F)F)c2cccnn2)c1NO

17
C6H3N7O
C -0.5043 0.9126 -0.0136
H -1.0914 1.2878 0.8211
N 0.0994 2.4271 -3.1909
C -0.4458 1.7704 -1.1877
N 0.1126 -0.2069 -0.0081
H 0.7177 -3.5990 2.8386
N -0.4259 -1.8242 3.0858
N -0.6465 -0.7488 2.2455
N -1.0320 2.9243 -1.3043
C -0.6589 3.2881 -2.5716
H -0.9555 4.2089 -3.0419
C 1.4426 -2.7552 0.2761
N 2.1124 -3.2819 -0.5065
C 0.0060 -0.9653 1.1398
C 0.3520 -2.6594 2.4656
O 0.2486 1.3982 -2.2634
N 0.6689 -2.1766 1.2154
SMILES: N#Cn1cnnc1/N=C/c1ncno1

14
C3H3N5O2S
N -0.3280 -2.4018 -1.0092
S -0.5756 -0.8271 -1.2033
N 0.1564 1.2551 0.4994
N 1.1422 0.1844 2.1499
C 0.8022 1.3567 1.7161
N 0.7200 -0.7476 1.2092
O -1.9686 -0.5762 -1.1103
O 0.2139 -0.3801 -2.2935
H 0.9766 2.3017 2.1992
N -0.7464 3.1587 -0.8580
C 0.1426 -0.0992 0.2457
H -0.8405 -2.8116 -0.2420
H 0.6419 -2.6781 -1.0556
C -0.3367 2.2653 -0.2476
SMILES: N#Cn1cnnc1S(N)(=O)=O